**Effects of one substituent (calculated, gas phase, 298.15 K, ±2 kJ/mol)**

Bond dissociation enthalpy:

substituent     molecule              product                        bond dissociation enthalpy (kJ/mol)
trimethylsilyl  C[Si](C)(C)C(Cl)CCCl  C[Si](C)(C)C(Cl)[CH]CCl + [H]  405.7
hydroxymethyl   OCC(Cl)CCCl           OCC(Cl)[CH]CCl + [H]           413.8
H               ClCCCCl               ClC[CH]CCl + [H]               414.9
cyclopropyl     ClCCC(Cl)C1CC1        ClC[CH]C(Cl)C1CC1 + [H]        414.9
2-thienyl       ClCCC(Cl)c1cccs1      ClC[CH]C(Cl)c1cccs1 + [H]      416.7
methoxymethyl   COCC(Cl)CCCl          COCC(Cl)[CH]CCl + [H]          416.9
hydroxy         OC(Cl)CCCl            OC(Cl)[CH]CCl + [H]            417.8

Proton affinity:

substituent      molecule                         product                              proton affinity (kJ/mol)
nitro            CC(C)(C)CC(=O)C[N+](=O)[O-]      CC(C)(C)CC(=[OH+])C[N+](=O)[O-]      816.2
chloro           CC(C)(C)CC(=O)CCl                CC(C)(C)CC(=[OH+])CCl                832.5
H                CC(=O)CC(C)(C)C                  CC(=[OH+])CC(C)(C)C                  836.1
hydroxy          CC(C)(C)CC(=O)CO                 CC(C)(C)CC(=[OH+])CO                 846.7
mercapto         CC(C)(C)CC(=O)CS                 CC(C)(C)CC(=[OH+])CS                 851.5
ethyl            CCCC(=O)CC(C)(C)C                CCCC(=[OH+])CC(C)(C)C                853.6
isopropyl        CC(C)CC(=O)CC(C)(C)C             CC(C)CC(=[OH+])CC(C)(C)C             856.5
formyl           CC(C)(C)CC(=O)CC=O               CC(C)(C)CC(=[OH+])CC=O               862.3
benzyl           CC(C)(C)CC(=O)CCc1ccccc1         CC(C)(C)CC(=[OH+])CCc1ccccc1         874.6
azidocarbonyl    CC(C)(C)CC(=O)CC(=O)N=[N+]=[N-]  CC(C)(C)CC(=[OH+])CC(=O)N=[N+]=[N-]  877.1
acetyl           CC(=O)CC(=O)CC(C)(C)C            CC(=O)CC(=[OH+])CC(C)(C)C            883.5
methoxycarbonyl  COC(=O)CC(=O)CC(C)(C)C           COC(=O)CC(=[OH+])CC(C)(C)C           891.5